Calculated positions (Å), relaxed positions (Å), forces (meV/Å, ±9) and work on the way back, half of force times distance (meV), a distorted molecule. Atoms in the order of the SMILES, hydrogens last

# O=C(CCc1ccccc1)[C@@H](O)C1CCC1

atom  x (Å)   y (Å)   z (Å)   x0 (Å)  y0 (Å)  z0 (Å)  Fx (meV/Å)  Fy (meV/Å)  Fz (meV/Å)  work (meV)
O1    2.587   0.550   0.367   2.587   0.550   0.367   109         72          114         0
C2    2.029   -0.269  -0.335  2.029   -0.269  -0.335  -83         -92         -121        0
C3    1.647   0.030   -1.764  1.647   0.030   -1.764  33          69          44          0
C4    1.226   1.485   -1.966  1.226   1.485   -1.966  -9          8           -30         0
C5    -0.053  1.805   -1.239  -0.053  1.805   -1.239  -25         -2          11          0
C6    -0.049  2.598   -0.093  -0.049  2.598   -0.093  22          1           2           0
C7    -1.231  2.870   0.588   -1.231  2.870   0.588   14          14          19          0
C8    -2.434  2.343   0.137   -2.434  2.343   0.137   -25         -5          -8          0
C9    -2.450  1.544   -1.003  -2.450  1.544   -1.003  -35         -5          -2          0
C10   -1.269  1.281   -1.684  -1.269  1.281   -1.684  16          -9          -27         0
C11   1.710   -1.639  0.228   1.710   -1.639  0.228   337         172         490         0
O12   2.413   -1.835  1.427   2.413   -1.835  1.427   1851        4230        1322        0
C13   0.202   -1.757  0.438   0.202   -1.757  0.438   -48         51          3           0
C14   -0.316  -2.978  1.230   -0.316  -2.978  1.230   -19         14          -2          0
C15   -1.358  -2.044  1.885   -1.358  -2.044  1.885   8           1           -11         0
C16   -0.472  -0.842  1.486   -0.472  -0.842  1.486   -8          -23         -15         0
H17   0.864   -0.655  -2.091  0.864   -0.655  -2.091  8           -8          24          0
H18   2.533   -0.195  -2.366  2.533   -0.195  -2.366  -7          -3          24          0
H19   1.100   1.667   -3.034  1.100   1.667   -3.034  2           -1          6           0
H20   2.024   2.136   -1.612  2.024   2.136   -1.612  0           3           -5          0
H21   0.890   2.996   0.270   0.890   2.996   0.270   -5          2           -1          0
H22   -1.209  3.489   1.474   -1.209  3.489   1.474   1           -2          1           0
H23   -3.354  2.551   0.666   -3.354  2.551   0.666   11          0           0           0
H24   -3.384  1.134   -1.363  -3.384  1.134   -1.363  21          5           3           0
H25   -1.291  0.668   -2.578  -1.291  0.668   -2.578  2           7           13          0
H26   2.026   -2.396  -0.499  2.026   -2.396  -0.499  47          7           -39         0
H27   2.880   -0.709  1.729   2.772   -0.969  1.659   -2221       -4503       -1818       769
H28   -0.316  -1.679  -0.520  -0.316  -1.679  -0.520  -12         -4          1           0
H29   0.432   -3.298  1.951   0.432   -3.298  1.951   23          -2          8           0
H30   -0.674  -3.835  0.663   -0.674  -3.835  0.663   0           3           -5          0
H31   -1.569  -2.187  2.942   -1.569  -2.187  2.942   1           0           2           0
H32   -2.296  -2.041  1.331   -2.296  -2.041  1.331   -7          -5          -3          0
H33   0.232   -0.592  2.278   0.232   -0.592  2.278   14          -9          4           0
H34   -0.959  0.061   1.128   -0.959  0.061   1.128   -10         16          -5          0

Sum of the work: 769 meV. Energy above the relaxed shape: 1075 meV